Calculated positions (Å) and forces (kJ/mol/Å, ±0.9), one bond to hydrogen stretched or pressed. Atoms in the order of the SMILES, hydrogens last

molecule,bond,relaxed length (Å),length (Å),"force on H, away from its neighbour (kJ/mol/Å)",energy above the relaxed shape (kJ/mol)
C=C(C)/C=C/OCC(C)=O,C9–H20,1.085,0.998,370.5,14.9

C=C(C)/C=C/OCC(C)=O

22
positions, forces
C 0.096 -1.659 2.460 1.4 1.1 -1.5
C 0.822 -0.886 1.638 -1.6 -0.3 -0.9
C 2.320 -0.959 1.620 2.0 2.1 5.3
C 0.150 0.046 0.735 0.9 1.4 -0.1
C 0.811 0.840 -0.120 -1.1 -0.5 0.7
O 0.277 1.733 -0.995 1.3 -2.1 1.3
C -1.127 1.879 -0.953 -0.8 -0.6 0.1
C -1.895 0.708 -1.556 8.0 7.7 2.3
C -1.200 -0.112 -2.604 231.2 222.2 146.5
O -3.038 0.514 -1.210 -1.5 -2.8 -1.6
H -0.983 -1.605 2.468 -1.4 0.1 0.4
H 0.570 -2.356 3.135 0.6 -0.7 0.5
H 2.689 -1.239 0.633 0.5 -0.7 -1.4
H 2.763 0.007 1.873 -1.2 -2.3 -1.3
H 2.673 -1.694 2.340 -0.6 1.3 -2.1
H -0.931 0.067 0.789 -0.3 -0.3 0.1
H 1.887 0.837 -0.201 0.1 0.4 -0.6
H -1.350 2.758 -1.557 -0.3 0.0 0.7
H -1.483 2.051 0.063 -0.2 0.6 -0.2
H -1.850 -0.750 -3.011 -241.8 -236.5 -151.3
H -0.768 0.536 -3.365 3.9 3.7 2.3
H -0.376 -0.661 -2.145 0.8 6.3 0.5